**Isomers of C14H24O2 (computed, isolated molecules, 298.15 K, machine-learned potential, ±1.1 kJ/mol)**

{"isomer": "O=C[C@@H]1CCCC[C@@H]2CCC[C@@H](O)CC[C@H]21", "enthalpy_above_the_lowest_of_these_kj_per_mol": 3}
{"isomer": "O=C[C@@H]1CCCC[C@@H]2CCC[C@@H](O)CC[C@@H]21", "enthalpy_above_the_lowest_of_these_kj_per_mol": 0}
{"isomer": "O=C[C@@H]1CCCC[C@@H]2CCC[C@H](O)CC[C@@H]21", "enthalpy_above_the_lowest_of_these_kj_per_mol": 4}
{"isomer": "O=C[C@@H]1CCCC[C@@H]2CCC[C@H](O)CC[C@H]21", "enthalpy_above_the_lowest_of_these_kj_per_mol": 0}